Distorted molecules: calculated positions (Å), displacements from the relaxed shape (Å), forces (eV/Å, ±0.009) and work on the way back, half of force times distance (eV); atoms in the order of the SMILES, hydrogens last

## C#CC[C@H]1N[C@@H]1c1cccs1

atom x y z dx dy dz Fx Fy Fz work
C1 1.528 1.982 3.165 0.046 0.066 0.040 2.622 -3.721 -6.497 0.192
C2 1.962 1.391 2.112 0.066 0.004 -0.013 -3.148 3.302 5.899 0.136
C3 2.286 0.688 0.915 -0.071 -0.016 -0.003 2.895 -0.233 -0.032 0.101
C4 1.317 -0.222 0.306 0.019 -0.037 0.007 -0.744 -0.361 0.099 0.000
N5 0.382 -0.949 1.178 0.007 -0.001 0.039 0.049 -0.478 -1.049 0.020
C6 -0.090 0.170 0.336 0.050 -0.005 0.001 -0.356 0.558 1.076 0.010
C7 -0.933 -0.207 -0.769 0.116 -0.014 -0.001 -2.482 -0.199 -0.945 0.142
C8 -1.442 -1.432 -1.055 -0.005 0.012 0.103 -1.377 1.836 -4.345 0.209
C9 -2.274 -1.395 -2.342 0.020 0.028 -0.049 0.931 -3.473 2.583 0.103
C10 -2.493 -0.206 -2.824 0.046 -0.047 -0.081 -0.150 3.407 0.542 0.105
S11 -1.727 0.984 -1.795 0.002 -0.028 -0.004 0.709 0.335 -0.095 0.004
H12 1.151 2.473 3.979 0.017 0.076 -0.027 -0.500 0.867 1.456 -0.009
H13 2.635 1.403 0.186 -0.044 -0.038 0.004 0.033 0.360 -0.456 0.008
H14 3.199 0.115 1.162 -0.031 0.016 -0.005 -0.156 0.007 -0.166 -0.003
H15 1.667 -0.774 -0.573 0.028 -0.038 -0.005 -0.122 0.166 0.429 0.006
H16 0.497 -0.644 2.128 0.033 -0.010 0.027 0.021 0.334 0.383 -0.004
H17 -0.394 1.075 0.885 -0.012 -0.009 0.012 0.463 -0.302 -0.404 0.004
H18 -1.167 -2.326 -0.659 -0.049 0.005 -0.028 0.757 -2.195 1.415 0.044
H19 -2.732 -2.278 -2.797 -0.017 0.029 -0.049 0.301 0.127 0.379 0.010
H20 -3.204 0.186 -3.534 -0.050 0.038 0.036 0.251 -0.339 -0.270 0.018

Sum of the work: 1.096 eV. Energy above the relaxed shape: 1.120 eV

## COCC(=S)Br

atom x y z dx dy dz Fx Fy Fz work
C1 -1.208 0.512 0.971 0.023 0.009 0.032 -0.110 -0.668 -3.366 0.058
O2 0.198 0.695 0.847 0.032 -0.020 0.003 -0.379 0.229 0.202 0.008
C3 0.713 0.391 -0.408 0.024 -0.009 -0.005 -1.597 -0.152 -0.429 0.017
C4 0.988 -1.086 -0.618 0.003 -0.017 -0.004 0.103 0.027 0.223 0.001
S5 0.789 -2.291 0.419 0.012 -0.016 0.010 -0.006 0.223 -0.225 0.003
Br6 1.735 -1.308 -2.362 0.015 0.004 0.012 0.042 -0.122 -0.163 0.001
H7 -1.479 -0.553 0.862 0.004 0.001 0.015 0.127 0.397 0.109 -0.001
H8 -1.778 1.086 0.156 -0.020 0.015 -0.011 0.858 -0.630 0.980 0.019
H9 -1.522 0.859 1.889 0.012 0.001 -0.029 -0.381 0.759 2.015 0.031
H10 0.023 0.733 -1.241 -0.010 0.006 -0.022 0.612 -0.347 0.754 0.012
H11 1.629 0.928 -0.520 -0.007 -0.005 -0.006 0.731 0.284 -0.098 0.003

Sum of the work: 0.152 eV. Energy above the relaxed shape: 0.153 eV

## N#CC/C=C/[C@H]1C[C@@H]1c1ccncc1

atom x y z dx dy dz Fx Fy Fz work
N1 3.201 -4.207 -3.255 -0.005 0.046 0.006 0.514 -0.210 -0.472 0.008
C2 2.454 -4.014 -2.403 0.008 0.004 0.019 0.219 0.060 -0.524 0.004
C3 1.488 -3.693 -1.399 0.015 0.009 -0.027 -1.696 -0.898 0.694 0.026
C4 1.037 -2.276 -1.452 0.012 -0.007 -0.012 0.069 1.547 0.966 0.011
C5 1.162 -1.400 -0.409 0.022 0.024 0.007 -0.860 -0.998 -2.173 0.029
C6 0.659 -0.010 -0.443 -0.016 0.011 -0.029 1.932 -0.559 1.922 0.046
C7 -0.336 0.437 -1.363 -0.001 -0.045 0.027 -0.739 2.774 -2.429 0.095
C8 -0.761 0.285 0.043 -0.022 -0.004 -0.008 0.249 0.345 0.876 0.007
C9 -0.975 1.447 0.952 0.026 0.002 0.019 -0.903 -0.784 -0.159 0.014
C10 -0.381 2.668 0.816 -0.039 0.001 0.020 1.828 0.629 -1.179 0.047
C11 -0.647 3.709 1.688 -0.009 0.006 0.017 -0.253 0.356 0.066 -0.003
N12 -1.548 3.625 2.661 -0.016 0.010 0.001 0.375 0.348 -0.199 0.001
C13 -2.150 2.439 2.759 0.011 -0.005 -0.027 -0.904 1.666 2.382 0.041
C14 -1.898 1.376 2.000 0.036 0.027 0.038 -0.310 -3.334 -1.639 0.082
H15 1.906 -3.932 -0.432 -0.018 -0.016 -0.028 0.100 -0.009 0.349 0.006
H16 0.599 -4.384 -1.532 -0.027 -0.005 -0.037 0.931 0.678 0.078 0.016
H17 0.605 -1.941 -2.394 0.007 -0.001 -0.014 0.090 -0.042 0.182 0.001
H18 1.585 -1.751 0.497 -0.015 0.023 -0.007 0.449 -0.197 0.766 0.008
H19 1.395 0.699 -0.019 -0.014 0.000 0.055 -0.547 -0.235 -0.564 0.012
H20 -0.251 1.498 -1.742 -0.015 -0.001 -0.001 -0.117 -1.313 0.446 -0.001
H21 -0.734 -0.224 -2.116 0.013 -0.016 -0.007 -0.049 -0.173 0.104 -0.001
H22 -1.345 -0.586 0.242 0.008 -0.006 -0.008 -0.333 -0.329 0.262 0.001
H23 0.386 2.831 0.042 -0.010 0.005 0.021 -0.457 -0.030 0.325 -0.006
H24 -0.140 4.661 1.562 -0.008 0.007 -0.011 -0.040 -0.089 0.072 0.001
H25 -2.855 2.375 3.586 0.030 -0.003 -0.002 -0.030 -0.090 -0.242 0.000
H26 -2.463 0.425 2.132 0.018 -0.005 0.009 0.486 0.887 0.085 -0.003

Sum of the work: 0.443 eV. Energy above the relaxed shape: 0.439 eV

## CC(=O)c1ccc(S(C)(=O)=O)cc1

atom x y z dx dy dz Fx Fy Fz work
C1 -0.194 4.027 0.909 -0.005 0.170 0.047 3.352 -8.476 -3.858 0.820
C2 -0.572 2.496 1.489 0.022 -0.074 -0.045 -2.950 5.592 5.299 0.359
O3 -1.282 2.597 2.537 -0.060 0.024 -0.034 1.497 -1.084 -2.282 0.019
C4 -0.215 1.234 0.969 -0.011 -0.037 0.076 3.151 2.842 -8.484 0.392
C5 -0.574 0.071 1.391 -0.046 -0.015 -0.165 -2.760 -4.610 7.804 0.546
C6 -0.158 -1.266 1.103 0.028 -0.127 0.098 6.628 18.369 -10.939 1.610
C7 0.522 -1.284 -0.138 0.046 -0.115 0.082 -0.621 2.113 0.538 0.114
S8 0.873 -2.718 -0.981 -0.025 0.011 -0.043 0.625 -6.126 3.698 0.121
C9 -0.595 -3.148 -1.987 -0.019 0.038 -0.188 -2.349 0.972 9.476 0.850
O10 1.139 -3.817 0.168 0.048 -0.149 0.042 -1.344 4.151 -4.505 0.436
O11 1.850 -2.470 -1.979 -0.073 0.032 -0.066 1.189 0.284 -0.613 0.019
C12 0.819 -0.089 -0.847 0.007 -0.088 0.044 -1.100 3.691 -0.162 0.170
C13 0.397 1.263 -0.457 -0.075 0.040 -0.132 0.537 -3.466 4.701 0.400
H14 -0.633 3.787 -0.086 -0.027 -0.124 0.057 0.306 1.386 0.189 0.085
H15 0.955 3.903 0.777 0.060 -0.012 0.004 -1.880 1.139 0.282 0.063
H16 -0.590 4.785 1.410 -0.037 0.096 -0.044 -1.472 2.717 2.311 -0.107
H17 -1.155 0.225 2.442 -0.114 0.076 -0.063 1.069 -0.744 -2.365 0.015
H18 -0.449 -1.970 1.429 -0.044 0.095 -0.090 -6.640 -16.206 8.368 1.000
H19 -0.689 -2.378 -2.594 0.110 0.054 -0.046 -0.887 3.154 -3.151 -0.109
H20 -1.532 -3.253 -1.039 -0.145 0.035 0.044 2.553 0.528 -3.230 0.247
H21 -0.414 -4.067 -2.268 -0.053 0.076 0.003 0.877 -4.454 -2.066 0.196
H22 1.290 -0.003 -1.806 -0.058 0.056 0.021 0.430 -1.172 -0.290 0.048
H23 0.804 2.220 -0.780 0.064 0.086 0.060 -0.214 -0.601 -0.723 0.054

Sum of the work: 7.346 eV. Energy above the relaxed shape: 7.335 eV